# Bond lengths and angles, calculated (isolated molecules, atoms numbered as in the SMILES, hydrogens last)

## Fc1nn(C(F)(F)F)c2c1CCOC2

| bond | length (Å) |
| --- | --- |
| F1-C2 | 1.319 |
| C2:N3 | 1.306 |
| N3:N4 | 1.364 |
| N4-C5 | 1.416 |
| C5-F6 | 1.316 |
| C5-F7 | 1.330 |
| C5-F8 | 1.332 |
| N4:C9 | 1.369 |
| C9:C10 | 1.367 |
| C10-C11 | 1.491 |
| C11-C12 | 1.526 |
| C12-O13 | 1.422 |
| O13-C14 | 1.412 |
| C10:C2 | 1.411 |
| C14-C9 | 1.497 |

| angle | value (degrees) |
| --- | --- |
| F1-C2-N3 | 120.0 |
| F1-C2-C10 | 125.6 |
| N3-C2-C10 | 114.4 |
| C2-N3-N4 | 103.0 |
| N3-N4-C5 | 117.9 |
| N3-N4-C9 | 112.4 |
| C5-N4-C9 | 128.0 |
| N4-C5-F6 | 111.0 |
| N4-C5-F7 | 112.3 |
| N4-C5-F8 | 108.5 |
| F6-C5-F7 | 108.0 |
| F6-C5-F8 | 109.3 |
| F7-C5-F8 | 107.7 |
| N4-C9-C10 | 106.8 |

## Fc1nn(CO[C@@H]2CC[C@@H]3NCSCCC[C@@H]32)c2cnccc12

| bond | length (Å) |
| --- | --- |
| F1-C2 | 1.320 |
| C2:N3 | 1.304 |
| N3:N4 | 1.362 |
| N4-C5 | 1.442 |
| C5-O6 | 1.395 |
| O6-C7 | 1.438 |
| C7-C8 | 1.519 |
| C8-C9 | 1.533 |
| C9-C10 | 1.554 |
| C10-N11 | 1.455 |
| N11-C12 | 1.430 |
| C12-S13 | 1.837 |
| S13-C14 | 1.812 |
| C14-C15 | 1.525 |
| C15-C16 | 1.522 |
| C16-C17 | 1.523 |
| N4:C18 | 1.363 |
| C18:C19 | 1.404 |
| C19:N20 | 1.319 |
| N20:C21 | 1.358 |
| C21:C22 | 1.378 |
| C22:C23 | 1.401 |
| C23:C2 | 1.418 |
| C17-C7 | 1.522 |
| C23:C18 | 1.401 |
| C17-C10 | 1.561 |

| angle | value (degrees) |
| --- | --- |
| F1-C2-N3 | 120.5 |
| F1-C2-C23 | 126.2 |
| N3-C2-C23 | 113.3 |
| C2-N3-N4 | 105.4 |
| N3-N4-C5 | 120.5 |
| N3-N4-C18 | 111.2 |
| C5-N4-C18 | 127.8 |
| N4-C5-O6 | 112.2 |
| C5-O6-C7 | 114.0 |
| O6-C7-C8 | 110.6 |
| O6-C7-C17 | 106.5 |
| C8-C7-C17 | 103.5 |
| C7-C8-C9 | 103.1 |
| C8-C9-C10 | 107.0 |

## Fc1nn(CO[C@@H]2CC[C@@H]3NCSCCC[C@H]32)c2cnccc12

| bond | length (Å) |
| --- | --- |
| F1-C2 | 1.321 |
| C2:N3 | 1.304 |
| N3:N4 | 1.363 |
| N4-C5 | 1.442 |
| C5-O6 | 1.394 |
| O6-C7 | 1.439 |
| C7-C8 | 1.518 |
| C8-C9 | 1.525 |
| C9-C10 | 1.540 |
| C10-N11 | 1.452 |
| N11-C12 | 1.432 |
| C12-S13 | 1.838 |
| S13-C14 | 1.820 |
| C14-C15 | 1.528 |
| C15-C16 | 1.527 |
| C16-C17 | 1.532 |
| N4:C18 | 1.365 |
| C18:C19 | 1.402 |
| C19:N20 | 1.320 |
| N20:C21 | 1.357 |
| C21:C22 | 1.378 |
| C22:C23 | 1.399 |
| C23:C2 | 1.418 |
| C17-C7 | 1.535 |
| C23:C18 | 1.400 |
| C17-C10 | 1.565 |

| angle | value (degrees) |
| --- | --- |
| F1-C2-N3 | 120.4 |
| F1-C2-C23 | 126.2 |
| N3-C2-C23 | 113.4 |
| C2-N3-N4 | 105.4 |
| N3-N4-C5 | 119.8 |
| N3-N4-C18 | 111.0 |
| C5-N4-C18 | 127.5 |
| N4-C5-O6 | 114.2 |
| C5-O6-C7 | 114.5 |
| O6-C7-C8 | 106.4 |
| O6-C7-C17 | 110.9 |
| C8-C7-C17 | 103.8 |
| C7-C8-C9 | 102.0 |
| C8-C9-C10 | 104.9 |

## Fc1nn(CO[C@@H]2CC[C@H]3NCSCCC[C@H]32)c2cnccc12

| bond | length (Å) |
| --- | --- |
| F1-C2 | 1.321 |
| C2:N3 | 1.304 |
| N3:N4 | 1.363 |
| N4-C5 | 1.442 |
| C5-O6 | 1.394 |
| O6-C7 | 1.436 |
| C7-C8 | 1.523 |
| C8-C9 | 1.540 |
| C9-C10 | 1.542 |
| C10-N11 | 1.456 |
| N11-C12 | 1.444 |
| C12-S13 | 1.815 |
| S13-C14 | 1.815 |
| C14-C15 | 1.525 |
| C15-C16 | 1.528 |
| C16-C17 | 1.536 |
| N4:C18 | 1.365 |
| C18:C19 | 1.403 |
| C19:N20 | 1.320 |
| N20:C21 | 1.358 |
| C21:C22 | 1.378 |
| C22:C23 | 1.399 |
| C23:C2 | 1.418 |
| C17-C7 | 1.532 |
| C23:C18 | 1.400 |
| C17-C10 | 1.543 |

| angle | value (degrees) |
| --- | --- |
| F1-C2-N3 | 120.4 |
| F1-C2-C23 | 126.2 |
| N3-C2-C23 | 113.4 |
| C2-N3-N4 | 105.4 |
| N3-N4-C5 | 119.9 |
| N3-N4-C18 | 111.0 |
| C5-N4-C18 | 127.5 |
| N4-C5-O6 | 114.3 |
| C5-O6-C7 | 114.8 |
| O6-C7-C8 | 106.9 |
| O6-C7-C17 | 111.4 |
| C8-C7-C17 | 103.5 |
| C7-C8-C9 | 104.8 |
| C8-C9-C10 | 106.3 |

## Fc1nn[nH]c1CNc1nnc(CCc2nncc3n[nH]nc23)o1

| bond | length (Å) |
| --- | --- |
| F1-C2 | 1.318 |
| C2:N3 | 1.336 |
| N3:N4 | 1.319 |
| N4:N5 | 1.332 |
| N5:C6 | 1.353 |
| C6-C7 | 1.491 |
| C7-N8 | 1.460 |
| N8-C9 | 1.361 |
| C9:N10 | 1.295 |
| N10:N11 | 1.408 |
| N11:C12 | 1.283 |
| C12-C13 | 1.481 |
| C13-C14 | 1.540 |
| C14-C15 | 1.499 |
| C15:N16 | 1.313 |
| N16:N17 | 1.374 |
| N17:C18 | 1.310 |
| C18:C19 | 1.412 |
| C19:N20 | 1.348 |
| N20:N21 | 1.319 |
| N21:N22 | 1.321 |
| N22:C23 | 1.349 |
| C12:O24 | 1.377 |
| C6:C2 | 1.375 |
| O24:C9 | 1.343 |
| C23:C15 | 1.417 |
| C23:C19 | 1.397 |

| angle | value (degrees) |
| --- | --- |
| F1-C2-N3 | 121.7 |
| F1-C2-C6 | 127.0 |
| N3-C2-C6 | 111.3 |
| C2-N3-N4 | 107.3 |
| N3-N4-N5 | 107.4 |
| N4-N5-C6 | 112.2 |
| N5-C6-C7 | 125.3 |
| N5-C6-C2 | 101.7 |
| C7-C6-C2 | 132.9 |
| C6-C7-N8 | 113.6 |
| C7-N8-C9 | 116.2 |
| N8-C9-N10 | 127.9 |
| N8-C9-O24 | 118.2 |
| N10-C9-O24 | 113.9 |

## Fc1nn[nH]c1O[C@@H]1CC[C@@H]2CC[C@@H](Br)C[C@@H]2[C@@H]2SCNC[C@H]2C1

| bond | length (Å) |
| --- | --- |
| F1-C2 | 1.326 |
| C2:N3 | 1.340 |
| N3:N4 | 1.306 |
| N4:N5 | 1.346 |
| N5:C6 | 1.350 |
| C6-O7 | 1.336 |
| O7-C8 | 1.457 |
| C8-C9 | 1.533 |
| C9-C10 | 1.546 |
| C10-C11 | 1.540 |
| C11-C12 | 1.540 |
| C12-C13 | 1.524 |
| C13-C14 | 1.527 |
| C14-Br15 | 1.961 |
| C14-C16 | 1.530 |
| C16-C17 | 1.523 |
| C17-C18 | 1.528 |
| C18-S19 | 1.829 |
| S19-C20 | 1.824 |
| C20-N21 | 1.437 |
| N21-C22 | 1.452 |
| C22-C23 | 1.537 |
| C23-C24 | 1.528 |
| C6:C2 | 1.374 |
| C24-C8 | 1.521 |
| C17-C11 | 1.555 |
| C23-C18 | 1.545 |

| angle | value (degrees) |
| --- | --- |
| F1-C2-N3 | 121.5 |
| F1-C2-C6 | 128.1 |
| N3-C2-C6 | 110.4 |
| C2-N3-N4 | 108.5 |
| N3-N4-N5 | 106.8 |
| N4-N5-C6 | 111.9 |
| N5-C6-O7 | 120.6 |
| N5-C6-C2 | 102.3 |
| O7-C6-C2 | 137.1 |
| C6-O7-C8 | 116.0 |
| O7-C8-C9 | 109.9 |
| O7-C8-C24 | 104.3 |
| C9-C8-C24 | 118.3 |
| C8-C9-C10 | 117.9 |